## Conformers, computed (isolated molecules, atoms numbered as in the SMILES, hydrogens last, from a machine-learned potential, ±0.004 eV)

### Cn1nnc2nc(CCCO)cnc21

conformer	shape	energy above the lowest (eV)
1	N6-C7-C8-C9 83°; C7-C8-C9-C10 -54°; C8-C9-C10-O11 -51°; C9-C10-O11-H24 80°; hydrogen bond O11-H···N6 2.19 Å	0.000
2	N6-C7-C8-C9 69°; C7-C8-C9-C10 59°; C8-C9-C10-O11 55°; C9-C10-O11-H24 175°	0.059
3	N6-C7-C8-C9 83°; C7-C8-C9-C10 -77°; C8-C9-C10-O11 71°; C9-C10-O11-H24 -69°; hydrogen bond O11-H···N6 2.05 Å	0.065
4	N6-C7-C8-C9 74°; C7-C8-C9-C10 179°; C8-C9-C10-O11 -63°; C9-C10-O11-H24 180°	0.080
5	N6-C7-C8-C9 -71°; C7-C8-C9-C10 180°; C8-C9-C10-O11 62°; C9-C10-O11-H24 70°	0.103

### Cn1nncc1Cc1cccc(S(=O)(=O)CC(=O)O)c1C(F)(F)F

conformer	shape	energy above the lowest (eV)
1	C5-C6-C7-C8 -114°; C6-C7-C8-C9 39°; C11-C12-S13-O14 120°; C12-S13-C16-C17 58°; S13-C16-C17-O18 -74°	0.000
2	C5-C6-C7-C8 15°; C6-C7-C8-C9 -84°; C11-C12-S13-O14 -139°; C12-S13-C16-C17 -68°; S13-C16-C17-O18 68°	0.056
3	C5-C6-C7-C8 130°; C6-C7-C8-C9 121°; C11-C12-S13-O14 110°; C12-S13-C16-C17 50°; S13-C16-C17-O18 -17°	0.091

### Cn1nnnc1N[C@@H]1CNC[C@@H](CCc2cccc(C(N)=O)n2)C1

conformer	shape	energy above the lowest (eV)
1	N5-C6-N7-C8 9°; C6-N7-C8-C9 -152°; C11-C12-C13-C14 -175°; C12-C13-C14-C15 54°; C13-C14-C15-C16 71°; N7 on C8 axial; C13 on C12 equatorial	0.000
2	N5-C6-N7-C8 -31°; C6-N7-C8-C9 43°; C11-C12-C13-C14 -78°; C12-C13-C14-C15 -54°; C13-C14-C15-C16 117°; N7 on C8 axial; C13 on C12 equatorial; hydrogen bond N10-H···N5 2.07 Å	0.178
3	N5-C6-N7-C8 9°; C6-N7-C8-C9 -79°; C11-C12-C13-C14 -64°; C12-C13-C14-C15 -57°; C13-C14-C15-C16 116°; N7 on C8 equatorial; C13 on C12 axial	0.284
4	N5-C6-N7-C8 115°; C6-N7-C8-C9 -48°; C11-C12-C13-C14 -156°; C12-C13-C14-C15 -64°; C13-C14-C15-C16 117°; N7 on C8 axial; C13 on C12 equatorial	0.297
5	N5-C6-N7-C8 10°; C6-N7-C8-C9 -79°; C11-C12-C13-C14 62°; C12-C13-C14-C15 178°; C13-C14-C15-C16 101°; N7 on C8 axial; C13 on C12 equatorial	0.309

### Cn1nnnc1NS(=O)(=O)c1cncs1

conformer	shape	energy above the lowest (eV)
1	N5-C6-N7-S8 -103°; C6-N7-S8-O9 176°; N7-S8-C11-C12 98°	0.000
2	N5-C6-N7-S8 101°; C6-N7-S8-O9 57°; N7-S8-C11-C12 99°	0.010
3	N5-C6-N7-S8 108°; C6-N7-S8-O9 175°; N7-S8-C11-C12 -5°	0.110
4	N5-C6-N7-S8 -109°; C6-N7-S8-O9 178°; N7-S8-C11-C12 17°	0.110

### Cn1nnnc1P(C)C

conformer	shape	energy above the lowest (eV)
1	N5-C6-P7-C8 -17°	0.000
2	N5-C6-P7-C8 114°	0.175

18
Cn1nnnc1P(C)C conformer 1, 0.000 eV
C 0.700 0.805 2.384
N 1.274 0.229 1.186
N 2.521 -0.266 1.189
N 2.740 -0.718 -0.001
N 1.655 -0.540 -0.791
C 0.741 0.051 -0.038
P -0.937 0.569 -0.526
C -0.700 0.533 -2.339
C -1.784 -1.044 -0.285
H 1.480 1.346 2.909
H -0.097 1.483 2.093
H 0.303 0.022 3.026
H -0.216 -0.388 -2.659
H -0.091 1.380 -2.645
H -1.679 0.624 -2.807
H -1.834 -1.284 0.776
H -2.804 -0.957 -0.658
H -1.271 -1.846 -0.814

18
Cn1nnnc1P(C)C conformer 2, 0.175 eV
C 0.956 -0.392 1.608
N 0.980 0.829 0.832
N 1.834 1.808 1.179
N 1.648 2.777 0.349
N 0.679 2.465 -0.541
C 0.263 1.245 -0.236
P -1.029 0.433 -1.236
C -0.048 -0.950 -1.949
C -1.979 -0.479 0.048
H 1.819 -0.364 2.264
H 0.048 -0.450 2.201
H 1.024 -1.255 0.952
H 0.451 -1.566 -1.201
H 0.695 -0.542 -2.632
H -0.726 -1.580 -2.524
H -2.394 0.228 0.766
H -2.815 -0.967 -0.454
H -1.406 -1.240 0.574

### Cn1nnnc1S

conformer	shape	energy above the lowest (eV)
1	N5-C6-S7-H11 0°	0.000
2	N5-C6-S7-H11 -178°	0.074

11
Cn1nnnc1S conformer 1, 0.000 eV
C 0.289 1.340 -0.813
N -0.042 0.426 0.256
N -0.332 0.854 1.505
N -0.575 -0.198 2.205
N -0.454 -1.328 1.460
C -0.123 -0.912 0.255
S 0.180 -1.879 -1.157
H 0.250 2.342 -0.401
H -0.432 1.245 -1.622
H 1.290 1.133 -1.185
H -0.052 -3.022 -0.502

11
Cn1nnnc1S conformer 2, 0.074 eV
C -0.125 1.288 -0.483
N 0.024 -0.147 -0.431
N 0.128 -0.885 -1.560
N 0.257 -2.110 -1.189
N 0.241 -2.219 0.165
C 0.095 -0.990 0.611
S 0.021 -0.588 2.302
H -0.121 1.568 -1.530
H 0.706 1.771 0.026
H -1.067 1.589 -0.030
H -0.158 0.723 2.117